A relaxed molecule, calculated positions (Å). Atoms in the order of the SMILES, hydrogens last

COC[C@@H]1C=C(c2ccc(Cl)cc2)C1

{"atoms": ["C", "O", "C", "C", "C", "C", "C", "C", "C", "C", "Cl", "C", "C", "C", "H", "H", "H", "H", "H", "H", "H", "H", "H", "H", "H", "H", "H"],
 "positions": [[-0.07, 4.32, 2.21], [-0.79, 3.21, 1.74], [-0.09, 2.0, 1.96], [-0.92, 0.86, 1.44], [-0.23, -0.49, 1.39], [-0.3, -0.58, 0.05], [0.11, -1.57, -0.94], [-0.14, -1.35, -2.29], [0.23, -2.28, -3.26], [0.87, -3.44, -2.85], [1.33, -4.61, -4.04], [1.14, -3.69, -1.51], [0.76, -2.75, -0.56], [-1.0, 0.75, -0.11], [-0.66, 5.2, 1.99], [0.9, 4.4, 1.72], [0.08, 4.25, 3.29], [0.88, 2.03, 1.44], [0.11, 1.88, 3.03], [-1.89, 0.86, 1.93], [0.16, -1.13, 2.17], [-0.64, -0.44, -2.6], [0.03, -2.1, -4.3], [1.64, -4.6, -1.22], [0.96, -2.94, 0.48], [-2.02, 0.69, -0.51], [-0.45, 1.52, -0.64]]}

Bonds of each atom but hydrogen, with their lengths:
C1: O2 1.40, H15 1.08, H16 1.09, H17 1.09
O2: C1 1.40, C3 1.42
C3: O2 1.42, C4 1.50, H18 1.10, H19 1.10
C4: C3 1.50, C5 1.52, C14 1.56, H20 1.09
C5: C4 1.52, C6 1.34, H21 1.08
C6: C5 1.34, C7 1.46, C14 1.51
C7: C6 1.46, C8 1.39, C13 1.40
C8: C7 1.39, C9 1.39, H22 1.08
C9: C8 1.39, C10 1.39, H23 1.07
C10: C9 1.39, Cl11 1.73, C12 1.39
Cl11: C10 1.73
C12: C10 1.39, C13 1.39, H24 1.08
C13: C7 1.40, C12 1.39, H25 1.08
C14: C4 1.56, C6 1.51, H26 1.10, H27 1.08

Double bond: C5=C6
Aromatic bonds: C7:C8, C7:C13, C8:C9, C9:C10, C10:C12, C12:C13